Conformers, computed (isolated molecules, atoms numbered as in the SMILES, hydrogens last, ±0.4 kJ/mol):

**C[C@@H]1C[C@@](C)(Oc2cccc3ccccc23)C[C@@H]1S(N)(=O)=O**

conformer: shape, relative energy (kJ/mol)
1: C3-C4-O6-C7 175°; C4-O6-C7-C8 -6°; C17-C18-S19-N20 59°; C18-S19-N20-H42 -121°, 0.00
2: C3-C4-O6-C7 -47°; C4-O6-C7-C8 -30°; C17-C18-S19-N20 57°; C18-S19-N20-H42 -118°, 0.31
3: C3-C4-O6-C7 171°; C4-O6-C7-C8 78°; C17-C18-S19-N20 57°; C18-S19-N20-H42 115°, 0.34
4: C3-C4-O6-C7 174°; C4-O6-C7-C8 -5°; C17-C18-S19-N20 170°; C18-S19-N20-H42 114°, 1.06
5: C3-C4-O6-C7 172°; C4-O6-C7-C8 79°; C17-C18-S19-N20 172°; C18-S19-N20-H42 111°, 2.55

**C[C@@H]1C[C@](C)(Oc2cccc3ccccc23)C[C@@H]1S(N)(=O)=O**

1: C3-C4-O6-C7 56°; C4-O6-C7-C8 5°; C17-C18-S19-N20 -80°; C18-S19-N20-H42 100°, 0.00
2: C3-C4-O6-C7 67°; C4-O6-C7-C8 -9°; C17-C18-S19-N20 71°; C18-S19-N20-H42 113°, 7.87
3: C3-C4-O6-C7 -175°; C4-O6-C7-C8 9°; C17-C18-S19-N20 55°; C18-S19-N20-H42 -117°, 8.14
4: C3-C4-O6-C7 77°; C4-O6-C7-C8 -71°; C17-C18-S19-N20 56°; C18-S19-N20-H42 119°, 8.84

**C[C@@H]1C[C@](C)(Oc2cccc3ccccc23)C[C@H]1S(N)(=O)=O**

1: C3-C4-O6-C7 57°; C4-O6-C7-C8 14°; C17-C18-S19-N20 -64°; C18-S19-N20-H42 121°, 0.00
2: C3-C4-O6-C7 61°; C4-O6-C7-C8 8°; C17-C18-S19-N20 179°; C18-S19-N20-H42 113°, 0.35
3: C3-C4-O6-C7 58°; C4-O6-C7-C8 13°; C17-C18-S19-N20 179°; C18-S19-N20-H42 -122°, 0.36
4: C3-C4-O6-C7 60°; C4-O6-C7-C8 9°; C17-C18-S19-N20 61°; C18-S19-N20-H42 -119°, 1.49
5: C3-C4-O6-C7 -170°; C4-O6-C7-C8 -4°; C17-C18-S19-N20 -63°; C18-S19-N20-H42 -112°, 1.50